**Calculated conformers (isolated molecules, atoms numbered as in the SMILES, hydrogens last, ±0.004 eV)**

C=C[C@H](N/C=C/C(=O)O)Oc1ccccc1

conformer: shape, relative energy (eV)
1: C1-C2-C3-N4 120°; C2-C3-N4-C5 170°; C3-N4-C5-C6 -6°; C5-C6-C7-O8 -179°; C6-C7-O9-H24 -179°, 0.000
2: C1-C2-C3-N4 116°; C2-C3-N4-C5 167°; C3-N4-C5-C6 161°; C5-C6-C7-O8 -1°; C6-C7-O9-H24 -180°, 0.006
3: C1-C2-C3-N4 -112°; C2-C3-N4-C5 90°; C3-N4-C5-C6 1°; C5-C6-C7-O8 -180°; C6-C7-O9-H24 180°, 0.046
4: C1-C2-C3-N4 -112°; C2-C3-N4-C5 98°; C3-N4-C5-C6 -164°; C5-C6-C7-O8 0°; C6-C7-O9-H24 180°, 0.068
5: C1-C2-C3-N4 -28°; C2-C3-N4-C5 168°; C3-N4-C5-C6 158°; C5-C6-C7-O8 179°; C6-C7-O9-H24 179°, 0.073

C=C[C@H](N/C=C\C(=O)O)Oc1ccccc1

1: C1-C2-C3-N4 126°; C2-C3-N4-C5 148°; C3-N4-C5-C6 169°; C5-C6-C7-O8 0°; C6-C7-O9-H24 -180°; hydrogen bond N4-H···O8 1.97 Å, 0.000
2: C1-C2-C3-N4 119°; C2-C3-N4-C5 165°; C3-N4-C5-C6 165°; C5-C6-C7-O8 1°; C6-C7-O9-H24 180°; hydrogen bond N4-H···O8 1.99 Å, 0.008
3: C1-C2-C3-N4 -17°; C2-C3-N4-C5 -66°; C3-N4-C5-C6 -169°; C5-C6-C7-O8 0°; C6-C7-O9-H24 -180°; hydrogen bond N4-H···O8 1.94 Å, 0.011
4: C1-C2-C3-N4 126°; C2-C3-N4-C5 -56°; C3-N4-C5-C6 -162°; C5-C6-C7-O8 -1°; C6-C7-O9-H24 -180°; hydrogen bond N4-H···O8 1.97 Å, 0.014
5: C1-C2-C3-N4 -115°; C2-C3-N4-C5 -74°; C3-N4-C5-C6 170°; C5-C6-C7-O8 0°; C6-C7-O9-H24 180°; hydrogen bond N4-H···O8 1.95 Å, 0.065

F[C@H]1C[C@H](Br)CO1

1: differs in other angles, 0.000
2: differs in other angles, 0.015

13
F[C@H]1C[C@H](Br)CO1 conformer 1, 0.000 eV
F -0.2560 -0.4354 2.1427
C -0.8488 -0.5965 0.8940
C -0.7820 0.7261 0.1610
C 0.6523 0.6759 -0.3377
Br 0.9883 1.8071 -1.8708
C 0.8474 -0.8035 -0.6568
O -0.1184 -1.4986 0.1482
H -1.8391 -1.0049 1.0713
H -1.4796 0.7134 -0.6754
H -0.9922 1.5745 0.8041
H 1.3438 1.0131 0.4264
H 1.8453 -1.1534 -0.4033
H 0.6390 -1.0179 -1.7034

13
F[C@H]1C[C@H](Br)CO1 conformer 2, 0.015 eV
F 2.0900 -0.4677 -0.8217
C 1.2933 0.3479 -0.0248
C 0.0311 0.7083 -0.8134
C -1.0854 -0.0206 -0.0661
Br -2.0873 1.2052 1.0753
C -0.3163 -1.0210 0.7780
O 0.8974 -0.3476 1.0978
H 1.9179 1.1795 0.2853
H -0.1322 1.7801 -0.8590
H 0.1287 0.3253 -1.8275
H -1.8251 -0.4770 -0.7130
H -0.1055 -1.9155 0.1846
H -0.8066 -1.2970 1.7046